Deprotonation enthalpies (calculated, isolated molecules, 298.15 K, ±2 kJ/mol):

CC(=O)C1CCN(C)C1

| ion formed | atom | deprotonation enthalpy (kJ/mol) |
| --- | --- | --- |
| [CH2-]C(=O)C1CCN(C)C1 | C | 1523.6 |
| CC(=O)[C-]1CCN(C)C1 | C | 1531.3 |

CC(=O)C1CCN(C=O)C1

| ion formed | atom | deprotonation enthalpy (kJ/mol) |
| --- | --- | --- |
| [CH2-]C(=O)C1CCN(C=O)C1 | C | 1485.0 |
| CC(=O)[C-]1CCN(C=O)C1 | C | 1488.4 |

CC(=O)C1CCN(Cl)C1

| ion formed | atom | deprotonation enthalpy (kJ/mol) |
| --- | --- | --- |
| [CH2-]C(=O)C1CCN(Cl)C1 | C | 1498.1 |
| CC(=O)[C-]1CCN(Cl)C1 | C | 1499.8 |

CC(=O)C1CCN(S)C1

| ion formed | atom | deprotonation enthalpy (kJ/mol) |
| --- | --- | --- |
| CC(=O)C1CCN([S-])C1 | S | 1450.0 |
| [CH2-]C(=O)C1CCN(S)C1 | C | 1504.2 |
| CC(=O)[C-]1CCN(S)C1 | C | 1510.5 |

CC(=O)C1CCNC1

| ion formed | atom | deprotonation enthalpy (kJ/mol) |
| --- | --- | --- |
| [CH2-]C(=O)C1CCNC1 | C | 1522.9 |
| CC(=O)[C-]1CCNC1 | C | 1534.8 |
| CC(=O)C1CC[N-]C1 | N | 1583.5 |

CC(=O)N1CCC(C#N)C1

| ion formed | atom | deprotonation enthalpy (kJ/mol) |
| --- | --- | --- |
| CC(=O)N1CC[C-](C#N)C1 | C | 1519.1 |
| [CH2-]C(=O)N1CCC(C#N)C1 | C | 1540.0 |

CC(=O)N1CCC(C(C)C)C1

| ion formed | atom | deprotonation enthalpy (kJ/mol) |
| --- | --- | --- |
| [CH2-]C(=O)N1CCC(C(C)C)C1 | C | 1579.3 |

CC(=O)N1CCC(C(F)(F)F)C1

| ion formed | atom | deprotonation enthalpy (kJ/mol) |
| --- | --- | --- |
| [CH2-]C(=O)N1CCC(C(F)(F)F)C1 | C | 1551.1 |